Conformers, computed (isolated molecules, atoms numbered as in the SMILES, hydrogens last, ±0.1 kcal/mol)

O=S(=O)(c1nnon1)c1ncc2c(n1)[C@@H]1CCCC[C@H]1CN2:

| conformer | shape | ΔE (kcal/mol) |
| --- | --- | --- |
| 1 | O1-S2-C4-N5 -47°; O1-S2-C9-N10 -46°; C13 on C15 equatorial; C21 on C20 equatorial | 0.00 |
| 2 | O1-S2-C4-N5 178°; O1-S2-C9-N10 89°; C13 on C15 equatorial; C21 on C20 equatorial | 0.28 |
| 3 | O1-S2-C4-N5 -49°; O1-S2-C9-N10 137°; C13 on C15 equatorial; C21 on C20 equatorial | 0.31 |

CC(=O)OC[C@@H](F)c1ccc([N+](=O)[O-])cc1:

| conformer | shape | ΔE (kcal/mol) |
| --- | --- | --- |
| 1 | C1-C2-O4-C5 179°; C2-O4-C5-C6 79°; O4-C5-C6-F7 69°; C5-C6-C8-C9 -104°; C10-C11-N12-O13 -179° | 0.00 |
| 2 | C1-C2-O4-C5 177°; C2-O4-C5-C6 -101°; O4-C5-C6-F7 -67°; C5-C6-C8-C9 83°; C10-C11-N12-O13 -178° | 0.72 |
| 3 | C1-C2-O4-C5 -178°; C2-O4-C5-C6 -72°; O4-C5-C6-F7 -166°; C5-C6-C8-C9 95°; C10-C11-N12-O13 177° | 1.12 |
| 4 | C1-C2-O4-C5 179°; C2-O4-C5-C6 -177°; O4-C5-C6-F7 66°; C5-C6-C8-C9 81°; C10-C11-N12-O13 0° | 1.31 |